Calculated geometry (gas phase, Å, at the energy minimum):

C=C[C@@H](N/C=C/C(=C)C)OC(C)=O, C10H15NO2

28
C=C[C@@H](N/C=C/C(=C)C)OC(C)=O C10H15NO2
C 0.7407 -3.8801 -1.0586
C -0.0932 -3.2124 -0.2671
C -0.1625 -1.7201 -0.1602
N 0.1081 -1.3146 1.1755
C -0.0517 0.0165 1.5538
C -0.6900 0.9724 0.8582
C -0.8822 2.3316 1.3494
C -1.5215 3.2375 0.5925
C -0.3503 2.6952 2.7051
O 0.7955 -1.1159 -1.0625
C 0.3068 -0.4407 -2.1229
C 1.4150 0.2289 -2.8771
O -0.8626 -0.3725 -2.4011
H 1.4432 -3.3651 -1.6966
H 0.7287 -4.9595 -1.0834
H -0.7944 -3.7379 0.3686
H -1.1503 -1.3676 -0.4516
H 0.9073 -1.7713 1.5830
H 0.3669 0.2321 2.5273
H -1.1028 0.7554 -0.1195
H -1.6709 4.2501 0.9396
H -1.9053 2.9777 -0.3847
H -0.7872 2.0628 3.4795
H 0.7323 2.5657 2.7499
H -0.5795 3.7315 2.9409
H 2.2501 -0.4532 -3.0134
H 1.0424 0.5772 -3.8335
H 1.7676 1.0766 -2.2912

Rotational constants (GHz): 1.170, 0.475, 0.377

C=C[C@@H](N/C=C/C(=C)C)SC, C9H15NS

26
C=C[C@@H](N/C=C/C(=C)C)SC C9H15NS
C -3.6654 0.3535 -0.3520
C -3.0835 0.3245 0.8469
C -1.6095 0.2660 1.0950
N -0.8886 -0.1739 -0.0794
C 0.4779 -0.4042 0.0324
C 1.1582 -1.3223 -0.6750
C 2.6027 -1.4917 -0.6131
C 3.2115 -2.4277 -1.3589
C 3.3890 -0.6007 0.3041
S -1.0231 1.8930 1.6841
C -1.3443 2.8860 0.2197
H -4.7399 0.4176 -0.4381
H -3.0913 0.3260 -1.2676
H -3.6873 0.3861 1.7430
H -1.4220 -0.3744 1.9654
H -1.3820 -0.9038 -0.5727
H 0.9783 0.2718 0.7129
H 0.6175 -1.9803 -1.3483
H 2.6459 -3.0707 -2.0195
H 4.2826 -2.5650 -1.3213
H 3.0539 -0.7103 1.3364
H 4.4479 -0.8433 0.2598
H 3.2636 0.4483 0.0326
H -2.4092 2.9307 0.0051
H -0.9757 3.8840 0.4428
H -0.8071 2.4810 -0.6340

Rotational constants (GHz): 1.705, 0.434, 0.377